**Isomers of C8H17NO2, calculated (isolated molecules, 298.15 K, ±0.2 kcal/mol)**

isomer	enthalpy above the lowest of these (kcal/mol)
CCO[C@@]1(O)CC[C@H](NC)C1	0.0
CCO[C@@]1(O)CC[C@@H](NC)C1	0.5